## Geometry, computed (gas phase, Å, at the energy minimum)

### C=C[C@H](S/C=C\S)[Si](C)(C)C, C8H16S2Si

Rotational constants (GHz): 1.134, 0.374, 0.315

27
C=C[C@H](S/C=C\S)[Si](C)(C)C C8H16S2Si
H 0.07 -2.69 -1.28
C 1.39 1.02 -2.07
S 2.01 -1.94 4.11
H 2.28 0.98 -1.44
C 0.80 -0.69 4.02
H -1.26 -0.20 -3.58
C 0.40 -0.02 2.93
H 1.71 -2.08 -1.10
H 2.18 -2.08 2.79
C -0.35 0.11 0.29
H -1.14 -0.59 0.56
H -1.89 0.94 -2.39
Si 0.11 -0.23 -1.52
C -0.83 1.51 0.49
H -0.09 2.29 0.32
S 1.10 -0.24 1.34
C -1.46 -0.05 -2.52
H -2.82 1.08 1.02
H -2.20 -0.79 -2.21
H 0.36 -0.46 4.97
H 0.99 2.03 -2.03
H -0.37 0.74 3.01
H 1.69 0.82 -3.10
H 0.99 -2.21 -2.70
H -2.37 2.88 0.94
C 0.78 -1.96 -1.66
C -2.07 1.84 0.84

### C=C[C@H](S/C=C/S)c1ccc(C#N)cc1, C12H11NS2

Rotational constants (GHz): 1.338, 0.173, 0.165

26
C=C[C@H](S/C=C/S)c1ccc(C#N)cc1 C12H11NS2
H -2.31 3.15 0.41
C -0.61 -1.20 -1.46
H 3.72 1.90 1.12
H -1.35 1.53 -1.15
N -1.65 -5.91 -1.55
C -0.03 0.52 0.30
H -0.52 -0.43 -2.21
H -1.28 2.45 1.78
C -1.04 -3.49 -0.86
H -0.31 -1.65 1.89
C -0.93 -2.49 -1.83
H 2.57 4.98 1.03
C 1.91 2.48 0.21
C -0.81 -3.19 0.48
C -1.37 -4.83 -1.24
S 3.57 4.25 1.53
S 1.59 0.90 -0.48
C 3.03 2.71 0.91
H -1.11 -2.74 -2.87
C -1.58 2.42 0.74
H -0.89 -3.96 1.23
C -0.39 -0.88 -0.11
C -0.48 -1.89 0.85
C -1.06 1.53 -0.11
H 1.20 3.27 -0.00
H 0.11 0.56 1.38

### C=C[C@H](S/C=C/S)c1ccc(Cl)cc1, C11H11ClS2

Rotational constants (GHz): 1.355, 0.163, 0.156

25
C=C[C@H](S/C=C/S)c1ccc(Cl)cc1 C11H11ClS2
H 0.01 -1.57 -1.74
H -2.29 -1.80 -2.51
C 1.59 -1.41 0.62
C -2.04 -1.11 -1.72
S 0.68 1.30 -0.87
C -0.44 2.04 -1.99
C 1.86 -1.92 2.94
C 0.42 -0.71 0.90
Cl 2.76 -2.68 4.21
H -0.92 -0.07 2.45
H -1.87 5.19 -2.69
C -0.38 -0.05 -0.20
S -1.43 4.14 -3.38
C -0.01 -0.62 2.22
C -0.56 3.37 -2.06
C -0.78 -0.99 -1.29
H -1.26 0.42 0.23
C 0.70 -1.22 3.25
H -0.97 1.39 -2.68
H -0.05 4.02 -1.35
H 1.95 -1.47 -0.40
H 3.22 -2.56 1.42
H -2.84 -0.53 -1.28
H 0.37 -1.15 4.27
C 2.31 -2.02 1.63

### C=C[C@H](S/C=C/SC)C(N)=O, C7H11NOS2

Rotational constants (GHz): 1.609, 0.371, 0.334

22
C=C[C@H](S/C=C/SC)C(N)=O C7H11NOS2
H 2.65 -0.18 -0.12
C -3.14 2.59 -1.24
H -1.17 -2.23 -1.22
C 2.12 -0.09 0.82
H 4.29 -1.95 0.71
C 3.66 -2.19 1.56
O -2.52 -1.00 0.48
H -3.40 2.92 -0.25
S 2.93 -0.69 2.25
C -2.21 1.65 -1.43
H -3.66 3.03 -2.08
H 4.28 -2.62 2.34
H 2.89 -2.90 1.28
S 0.29 1.42 -0.48
H -0.25 -0.84 -1.68
C 0.94 0.54 0.89
N -1.08 -1.23 -1.26
H -1.83 1.37 0.65
H 0.39 0.61 1.82
C -1.47 0.99 -0.31
H -1.97 1.31 -2.43
C -1.73 -0.52 -0.30

### C=C[C@H](S/C=C/SC)S(C)(=O)=O, C7H12O2S3

Rotational constants (GHz): 1.148, 0.297, 0.261

24
C=C[C@H](S/C=C/SC)S(C)(=O)=O C7H12O2S3
C -0.33 3.39 -0.37
H 0.33 3.18 0.47
C 1.63 -1.83 0.75
C -1.02 0.66 -0.51
O -1.25 2.29 -2.54
C 2.56 -4.36 0.58
H -4.05 1.16 1.15
H 1.77 -4.64 -0.11
H 3.43 -4.99 0.40
H 1.82 -0.18 -0.60
S -0.03 0.27 0.94
H -0.96 -0.17 -1.22
S -0.32 2.02 -1.48
H 0.04 4.23 -0.96
H 2.23 -4.48 1.61
H -2.44 0.64 1.90
O 1.04 1.69 -1.79
C -3.01 0.92 1.02
C -2.46 0.96 -0.19
C 1.28 -0.65 0.21
S 3.09 -2.66 0.29
H 1.05 -2.27 1.55
H -3.05 1.24 -1.06
H -1.35 3.58 -0.04

### C=C[C@H](S/C=C\SC)S(C)(=O)=O, C7H12O2S3

Rotational constants (GHz): 1.140, 0.381, 0.328

24
C=C[C@H](S/C=C\SC)S(C)(=O)=O C7H12O2S3
S -0.71 -0.80 1.68
C -1.63 1.47 -3.86
C 2.65 -0.74 3.07
S 1.35 -0.58 -0.53
C -1.63 -1.46 0.33
C 1.85 -0.17 2.18
C 0.74 1.06 -0.67
C 0.05 1.45 -1.74
O -1.01 0.60 1.79
H 1.25 -2.02 1.31
H -1.30 -2.48 0.14
H -1.16 2.38 -4.21
H 1.75 0.91 2.13
S -0.42 0.40 -3.06
H 1.00 1.77 0.10
H -2.01 0.91 -4.71
H -2.45 1.69 -3.18
C 1.03 -0.96 1.21
O -0.91 -1.65 2.82
H -0.24 2.49 -1.84
H -1.51 -0.83 -0.55
H 2.73 -1.82 3.15
H -2.66 -1.46 0.68
H 3.23 -0.15 3.76